# Conformers, calculated (gas phase, atoms numbered as in the SMILES, hydrogens last, ±0.1 kcal/mol)

## C=C[C@@H](OC/C=C/CN)C(F)F

conformer	shape	energy above the lowest (kcal/mol)
1	C1-C2-C3-O4 -6°; C2-C3-O4-C5 -90°; C3-O4-C5-C6 -71°; O4-C5-C6-C7 124°; C6-C7-C8-N9 3°	0.00
2	C1-C2-C3-O4 125°; C2-C3-O4-C5 -68°; C3-O4-C5-C6 -68°; O4-C5-C6-C7 120°; C6-C7-C8-N9 0°	0.35
3	C1-C2-C3-O4 124°; C2-C3-O4-C5 -70°; C3-O4-C5-C6 180°; O4-C5-C6-C7 121°; C6-C7-C8-N9 0°	1.18
4	C1-C2-C3-O4 132°; C2-C3-O4-C5 -139°; C3-O4-C5-C6 69°; O4-C5-C6-C7 -122°; C6-C7-C8-N9 -1°	1.24
5	C1-C2-C3-O4 -8°; C2-C3-O4-C5 -82°; C3-O4-C5-C6 171°; O4-C5-C6-C7 -4°; C6-C7-C8-N9 -6°	1.62

## C=C[C@@H](OC/C=C\CN)C(F)F

conformer	shape	energy above the lowest (kcal/mol)
1	C1-C2-C3-O4 3°; C2-C3-O4-C5 -142°; C3-O4-C5-C6 70°; O4-C5-C6-C7 -108°; C6-C7-C8-N9 106°	0.00
2	C1-C2-C3-O4 -9°; C2-C3-O4-C5 -83°; C3-O4-C5-C6 -70°; O4-C5-C6-C7 113°; C6-C7-C8-N9 120°	0.18
3	C1-C2-C3-O4 -11°; C2-C3-O4-C5 -82°; C3-O4-C5-C6 -70°; O4-C5-C6-C7 -69°; C6-C7-C8-N9 108°	0.37
4	C1-C2-C3-O4 129°; C2-C3-O4-C5 -69°; C3-O4-C5-C6 -69°; O4-C5-C6-C7 121°; C6-C7-C8-N9 115°	1.23
5	C1-C2-C3-O4 123°; C2-C3-O4-C5 -71°; C3-O4-C5-C6 -178°; O4-C5-C6-C7 -128°; C6-C7-C8-N9 -111°	1.46

## C=C[C@@H](OC/C=C\CN)N(C)C

conformer	shape	energy above the lowest (kcal/mol)
1	C1-C2-C3-O4 1°; C2-C3-O4-C5 -169°; C3-O4-C5-C6 73°; O4-C5-C6-C7 -107°; C6-C7-C8-N9 124°	0.00
2	C1-C2-C3-O4 -2°; C2-C3-O4-C5 -89°; C3-O4-C5-C6 -74°; O4-C5-C6-C7 129°; C6-C7-C8-N9 68°	0.91
3	C1-C2-C3-O4 -4°; C2-C3-O4-C5 -85°; C3-O4-C5-C6 174°; O4-C5-C6-C7 12°; C6-C7-C8-N9 143°	1.83

## C=C[C@@H](OC/C=C\CN)OC(C)=O

conformer	shape	energy above the lowest (kcal/mol)
1	C1-C2-C3-O4 -130°; C2-C3-O4-C5 -161°; C3-O4-C5-C6 -84°; O4-C5-C6-C7 -41°; C6-C7-C8-N9 107°	0.00
2	C1-C2-C3-O4 138°; C2-C3-O4-C5 -169°; C3-O4-C5-C6 69°; O4-C5-C6-C7 -133°; C6-C7-C8-N9 63°	0.01
3	C1-C2-C3-O4 10°; C2-C3-O4-C5 -169°; C3-O4-C5-C6 -89°; O4-C5-C6-C7 138°; C6-C7-C8-N9 125°	0.65
4	C1-C2-C3-O4 4°; C2-C3-O4-C5 -167°; C3-O4-C5-C6 -179°; O4-C5-C6-C7 -23°; C6-C7-C8-N9 87°	1.97
5	C1-C2-C3-O4 -130°; C2-C3-O4-C5 -168°; C3-O4-C5-C6 171°; O4-C5-C6-C7 121°; C6-C7-C8-N9 111°	2.15

## C=C[C@@H](OC/C=C/CN)OC(F)(F)F

conformer	shape	energy above the lowest (kcal/mol)
1	C1-C2-C3-O4 130°; C2-C3-O4-C5 -167°; C3-O4-C5-C6 73°; O4-C5-C6-C7 -120°; C6-C7-C8-N9 122°	0.00
2	C1-C2-C3-O4 128°; C2-C3-O4-C5 -165°; C3-O4-C5-C6 80°; O4-C5-C6-C7 8°; C6-C7-C8-N9 6°	0.80
3	C1-C2-C3-O4 128°; C2-C3-O4-C5 -166°; C3-O4-C5-C6 79°; O4-C5-C6-C7 9°; C6-C7-C8-N9 -118°	0.87
4	C1-C2-C3-O4 128°; C2-C3-O4-C5 -172°; C3-O4-C5-C6 173°; O4-C5-C6-C7 -1°; C6-C7-C8-N9 7°	1.07
5	C1-C2-C3-O4 7°; C2-C3-O4-C5 -171°; C3-O4-C5-C6 172°; O4-C5-C6-C7 -1°; C6-C7-C8-N9 -7°	1.18

## C=C[C@@H](OC/C=C\CN)OC(F)(F)F

conformer	shape	energy above the lowest (kcal/mol)
1	C1-C2-C3-O4 9°; C2-C3-O4-C5 -165°; C3-O4-C5-C6 70°; O4-C5-C6-C7 -137°; C6-C7-C8-N9 127°	0.00
2	C1-C2-C3-O4 128°; C2-C3-O4-C5 -168°; C3-O4-C5-C6 71°; O4-C5-C6-C7 -130°; C6-C7-C8-N9 -127°	0.30
3	C1-C2-C3-O4 8°; C2-C3-O4-C5 -168°; C3-O4-C5-C6 64°; O4-C5-C6-C7 58°; C6-C7-C8-N9 -113°	0.63
4	C1-C2-C3-O4 7°; C2-C3-O4-C5 -171°; C3-O4-C5-C6 170°; O4-C5-C6-C7 122°; C6-C7-C8-N9 113°	1.58